Proton affinity by substituent, computed (isolated molecules, 298.15 K, ±0.5 kcal/mol)

substituent: molecule, product, proton affinity (kcal/mol)
trifluoromethyl: O=Cc1cc(C(F)(F)F)[nH]n1, O=Cc1cc(C(F)(F)F)[nH][nH+]1, 197.8
bromo: O=Cc1cc(Br)[nH]n1, O=Cc1cc(Br)[nH][nH+]1, 203.8
H: O=Cc1cc[nH]n1, O=Cc1cc[nH][nH+]1, 206.4
silyl: O=Cc1cc([SiH3])[nH]n1, O=Cc1cc([SiH3])[nH][nH+]1, 209.0
hydroxy: O=Cc1cc(O)[nH]n1, O=Cc1cc(O)[nH][nH+]1, 209.7
oxiranyl: O=Cc1cc(C2CO2)[nH]n1, O=Cc1cc(C2CO2)[nH][nH+]1, 210.1
methoxy: COc1cc(C=O)n[nH]1, COc1cc(C=O)[nH+][nH]1, 212.6
2-furyl: O=Cc1cc(-c2ccco2)[nH]n1, O=Cc1cc(-c2ccco2)[nH][nH+]1, 212.9
cyclopropyl: O=Cc1cc(C2CC2)[nH]n1, O=Cc1cc(C2CC2)[nH][nH+]1, 214.4
acetamido: CC(=O)Nc1cc(C=O)n[nH]1, CC(=O)Nc1cc(C=O)[nH+][nH]1, 216.4
4-aminophenyl: Nc1ccc(-c2cc(C=O)n[nH]2)cc1, Nc1ccc(-c2cc(C=O)[nH+][nH]2)cc1, 218.9